Relaxed molecules: calculated positions (Å); atoms in the order of the SMILES, hydrogens last

COc1ccc(-c2ncccc2[SiH3])cc1:

atom,x (Å),y (Å),z (Å)
C1,4.595,1.848,0.051
O2,3.344,2.261,0.567
C3,2.261,1.517,0.224
C4,2.301,0.413,-0.626
C5,1.129,-0.281,-0.906
C6,-0.086,0.092,-0.336
C7,-1.312,-0.681,-0.631
N8,-1.447,-1.073,-1.906
C9,-2.544,-1.750,-2.246
C10,-3.556,-2.071,-1.352
C11,-3.388,-1.703,-0.026
C12,-2.248,-0.999,0.375
Si13,-2.012,-0.705,2.208
C14,-0.110,1.214,0.497
C15,1.046,1.924,0.774
H16,4.838,0.834,0.374
H17,4.610,1.894,-1.039
H18,5.327,2.541,0.452
H19,3.228,0.087,-1.072
H20,1.152,-1.128,-1.577
H21,-2.613,-2.046,-3.286
H22,-4.430,-2.613,-1.682
H23,-4.133,-1.983,0.708
H24,-0.626,-0.988,2.619
H25,-2.365,0.667,2.625
H26,-2.935,-1.635,2.890
H27,-1.048,1.563,0.908
H28,1.028,2.798,1.409

Aromatic bonds: C3:C4, C3:C15, C4:C5, C5:C6, C6:C14, C7:N8, C7:C12, N8:C9, C9:C10, C10:C11, C11:C12, C14:C15

CC(=O)Oc1cc(B(O)O)[nH]n1:

atom,x (Å),y (Å),z (Å)
C1,0.844,-2.822,2.872
C2,0.581,-1.552,2.123
O3,0.392,-0.474,2.612
O4,0.575,-1.805,0.788
C5,0.339,-0.788,-0.100
C6,-0.347,0.429,0.038
C7,-0.302,0.986,-1.231
B8,-0.846,2.310,-1.816
O9,-0.594,2.528,-3.144
O10,-1.527,3.153,-0.994
N11,0.377,0.094,-1.995
N12,0.780,-0.995,-1.333
H13,1.717,-3.324,2.462
H14,0.990,-2.594,3.921
H15,-0.009,-3.489,2.754
H16,-0.787,0.849,0.920
H17,-0.934,3.347,-3.504
H18,-1.844,3.959,-1.400
H19,0.596,0.185,-2.970

Double bond: C2=O3
Aromatic bonds: C5:C6, C5:N12, C6:C7, C7:N11, N11:N12